Deprotonation enthalpies (calculated, gas phase, 298.15 K, ±2 kJ/mol)

**N#Cc1nc(O)co1**

ion formed: atom | deprotonation enthalpy (kJ/mol)
N#Cc1nc([O-])co1: O | 1397

**NC(=O)c1coc(F)n1**

[NH-]C(=O)c1coc(F)n1: N | 1486

**NC(=O)c1coc(N)n1**

[NH-]c1nc(C(N)=O)co1: N | 1455
[NH-]C(=O)c1coc(N)n1: N | 1515